Conformers, calculated (gas phase, atoms numbered as in the SMILES, hydrogens last, ±0.4 kJ/mol)

C[Si](C)(C)N1CCC[C@@H]1[C@H](Cl)c1ncc(S)o1

conformer,shape,ΔE (kJ/mol)
1,C1-Si2-N5-C6 176°; C8-C9-C10-Cl11 50°; C9-C10-C12-N13 -120°; C14-C15-S16-H36 109°,0.00
2,C1-Si2-N5-C6 -53°; C8-C9-C10-Cl11 60°; C9-C10-C12-N13 -111°; C14-C15-S16-H36 109°,1.02
3,C1-Si2-N5-C6 -152°; C8-C9-C10-Cl11 59°; C9-C10-C12-N13 37°; C14-C15-S16-H36 112°,1.26
4,C1-Si2-N5-C6 175°; C8-C9-C10-Cl11 57°; C9-C10-C12-N13 58°; C14-C15-S16-H36 -4°,8.74
5,C1-Si2-N5-C6 -159°; C8-C9-C10-Cl11 -175°; C9-C10-C12-N13 29°; C14-C15-S16-H36 -2°,11.84

C=C[C@@H](CF)OC(=O)CCC#N

conformer,shape,ΔE (kJ/mol)
1,C1-C2-C3-C4 127°; C2-C3-C4-F5 53°; C2-C3-O6-C7 86°; C3-O6-C7-O8 5°; O6-C7-C9-C10 -172°,0.00
2,C1-C2-C3-C4 117°; C2-C3-C4-F5 55°; C2-C3-O6-C7 157°; C3-O6-C7-O8 1°; O6-C7-C9-C10 -176°,0.01
3,C1-C2-C3-C4 119°; C2-C3-C4-F5 55°; C2-C3-O6-C7 157°; C3-O6-C7-O8 0°; O6-C7-C9-C10 160°,1.62
4,C1-C2-C3-C4 -120°; C2-C3-C4-F5 -61°; C2-C3-O6-C7 153°; C3-O6-C7-O8 2°; O6-C7-C9-C10 -178°,2.64
5,C1-C2-C3-C4 117°; C2-C3-C4-F5 -65°; C2-C3-O6-C7 153°; C3-O6-C7-O8 3°; O6-C7-C9-C10 -178°,3.55

C[Si](C)(C)COC(=S)CN

conformer,shape,ΔE (kJ/mol)
1,C1-Si2-C5-O6 -179°; Si2-C5-O6-C7 179°; C5-O6-C7-S8 2°; O6-C7-C9-N10 64°; C7-C9-N10-H24 61°,0.00
2,C1-Si2-C5-O6 57°; Si2-C5-O6-C7 97°; C5-O6-C7-S8 2°; O6-C7-C9-N10 53°; C7-C9-N10-H24 63°,1.44
3,C1-Si2-C5-O6 -61°; Si2-C5-O6-C7 -178°; C5-O6-C7-S8 2°; O6-C7-C9-N10 -157°; C7-C9-N10-H24 -43°,1.49
4,C1-Si2-C5-O6 124°; Si2-C5-O6-C7 -82°; C5-O6-C7-S8 1°; O6-C7-C9-N10 52°; C7-C9-N10-H24 -55°,1.77
5,C1-Si2-C5-O6 -176°; Si2-C5-O6-C7 98°; C5-O6-C7-S8 4°; O6-C7-C9-N10 105°; C7-C9-N10-H24 -178°,3.99

COc1ccc(C[SiH2]c2ccncc2)cc1

conformer,shape,ΔE (kJ/mol)
1,C1-O2-C3-C4 179°; C5-C6-C7-Si8 78°; C6-C7-Si8-C9 56°; C7-Si8-C9-C10 103°,0.00
2,C1-O2-C3-C4 178°; C5-C6-C7-Si8 -80°; C6-C7-Si8-C9 -54°; C7-Si8-C9-C10 76°,0.05
3,C1-O2-C3-C4 -178°; C5-C6-C7-Si8 -97°; C6-C7-Si8-C9 56°; C7-Si8-C9-C10 106°,0.71
4,C1-O2-C3-C4 -179°; C5-C6-C7-Si8 94°; C6-C7-Si8-C9 -55°; C7-Si8-C9-C10 75°,0.76